**Calculated enthalpies of homolysis (isolated molecules, 298.15 K, ±0.02 eV)**

N=C(CF)OCc1ccccc1

| bond | radicals formed | enthalpy of homolysis (eV) |
| --- | --- | --- |
| C-O | N=C([O])CF + benzyl radical ([CH2]c1ccccc1) | 3.055 |
| C-H | N=C(CF)O[CH]c1ccccc1 + hydrogen atom ([H]) | 3.739 |
| C-H | N=C([CH]F)OCc1ccccc1 + hydrogen atom ([H]) | 4.082 |
| C-C | N=[C]OCc1ccccc1 + [CH2]F | 4.112 |
| C-O | N=[C]CF + [O]Cc1ccccc1 | 4.322 |
| C-C | [CH2]OC(=N)CF + phenyl radical ([c]1ccccc1) | 4.412 |
| N-H | [N]=C(CF)OCc1ccccc1 + hydrogen atom ([H]) | 4.433 |
| C-F | [CH2]C(=N)OCc1ccccc1 + fluorine atom ([F]) | 4.574 |
| C-H | N=C(CF)OCc1c[c]ccc1 + hydrogen atom ([H]) | 4.885 |
| C-H | N=C(CF)OCc1cc[c]cc1 + hydrogen atom ([H]) | 4.888 |
| C-H | N=C(CF)OCc1[c]cccc1 + hydrogen atom ([H]) | 4.889 |

N=C(C[N+](=O)[O-])OCc1ccc(N)cc1

| bond | radicals formed | enthalpy of homolysis (eV) |
| --- | --- | --- |
| C-N | [CH2]C(=N)OCc1ccc(N)cc1 + O=[N+][O-] | 2.260 |
| C-O | N=C([O])C[N+](=O)[O-] + [CH2]c1ccc(N)cc1 | 2.991 |
| C-H | N=C(C[N+](=O)[O-])O[CH]c1ccc(N)cc1 + hydrogen atom ([H]) | 3.767 |
| C-C | N=[C]OCc1ccc(N)cc1 + [CH2][N+](=O)[O-] | 3.934 |
| N-H | [NH]c1ccc(COC(=N)C[N+](=O)[O-])cc1 + hydrogen atom ([H]) | 3.963 |
| C-H | N=C([CH][N+](=O)[O-])OCc1ccc(N)cc1 + hydrogen atom ([H]) | 4.075 |
| C-O | N=[C]C[N+](=O)[O-] + Nc1ccc(C[O])cc1 | 4.315 |
| N-H | [N]=C(C[N+](=O)[O-])OCc1ccc(N)cc1 + hydrogen atom ([H]) | 4.317 |
| C-C | [CH2]OC(=N)C[N+](=O)[O-] + Nc1cc[c]cc1 | 4.505 |
| C-N | N=C(C[N+](=O)[O-])OCc1cc[c]cc1 + amino radical ([NH2]) | 4.542 |
| C-H | N=C(C[N+](=O)[O-])OCc1[c]cc(N)cc1 + hydrogen atom ([H]) | 4.904 |
| C-H | N=C(C[N+](=O)[O-])OCc1c[c]c(N)cc1 + hydrogen atom ([H]) | 4.915 |

N=C(C[N+](=O)[O-])OCc1cccs1

| bond | radicals formed | enthalpy of homolysis (eV) |
| --- | --- | --- |
| C-N | [CH2]C(=N)OCc1cccs1 + O=[N+][O-] | 2.237 |
| C-O | N=C([O])C[N+](=O)[O-] + [CH2]c1cccs1 | 2.878 |
| C-H | N=C(C[N+](=O)[O-])O[CH]c1cccs1 + hydrogen atom ([H]) | 3.730 |
| C-C | N=[C]OCc1cccs1 + [CH2][N+](=O)[O-] | 3.938 |
| C-H | N=C([CH][N+](=O)[O-])OCc1cccs1 + hydrogen atom ([H]) | 4.077 |
| C-O | N=[C]C[N+](=O)[O-] + [O]Cc1cccs1 | 4.337 |
| N-H | [N]=C(C[N+](=O)[O-])OCc1cccs1 + hydrogen atom ([H]) | 4.346 |
| C-C | [CH2]OC(=N)C[N+](=O)[O-] + [c]1cccs1 | 4.654 |
| C-H | N=C(C[N+](=O)[O-])OCc1c[c]cs1 + hydrogen atom ([H]) | 5.014 |
| C-H | N=C(C[N+](=O)[O-])OCc1[c]ccs1 + hydrogen atom ([H]) | 5.048 |
| C-H | N=C(C[N+](=O)[O-])OCc1cc[c]s1 + hydrogen atom ([H]) | 5.103 |